# Conformers (calculated, isolated molecules, atoms numbered as in the SMILES, hydrogens last, machine-learned potential, ±0.1 kcal/mol)

## Oc1cc(C(F)(F)F)c2c[nH]nc2c1

conformer: shape, relative energy (kcal/mol)
- 1: H15-O1-C2-C3 179°; C3-C4-C5-F6 -120°, 0.00
- 2: H15-O1-C2-C3 -2°; C3-C4-C5-F6 -1°, 0.96

## Oc1cc(C(F)(F)F)c2nc[nH]c2c1

- 1: H15-O1-C2-C3 1°; C3-C4-C5-F6 0°, 0.00
- 2: H15-O1-C2-C3 -180°; C3-C4-C5-F6 -119°, 0.61

## Oc1cc(C(F)F)cnn1

- 1: H11-O1-C2-C3 180°; C3-C4-C5-F6 -16°, 0.00
- 2: H11-O1-C2-C3 -1°; C3-C4-C5-F6 132°, 5.95

## Oc1cc(CCCc2ccnnc2)cc(NOCC(F)(F)F)c1

- 1: H24-O1-C2-C3 -180°; C3-C4-C5-C6 -66°; C4-C5-C6-C7 -48°; C5-C6-C7-C8 -52°; C6-C7-C8-C9 -49°, 0.00
- 2: H24-O1-C2-C3 -180°; C3-C4-C5-C6 -67°; C4-C5-C6-C7 -49°; C5-C6-C7-C8 -54°; C6-C7-C8-C9 -52°, 0.02
- 3: H24-O1-C2-C3 -180°; C3-C4-C5-C6 -122°; C4-C5-C6-C7 56°; C5-C6-C7-C8 -77°; C6-C7-C8-C9 120°, 0.62
- 4: H24-O1-C2-C3 -179°; C3-C4-C5-C6 -66°; C4-C5-C6-C7 -59°; C5-C6-C7-C8 -60°; C6-C7-C8-C9 -61°, 1.79
- 5: H24-O1-C2-C3 180°; C3-C4-C5-C6 -90°; C4-C5-C6-C7 -177°; C5-C6-C7-C8 66°; C6-C7-C8-C9 -104°, 3.05

## Oc1cc(CS[C@H]2c3ncc4ccccc4c3[C@H]2O)ns1

- 1: H22-O1-C2-C3 -10°; C3-C4-C5-S6 143°; C4-C5-S6-C7 -64°; C5-S6-C7-C8 -7°; C17-C18-O19-H33 57°; hydrogen bond O19-H···N20 1.98 Å, 0.00
- 2: H22-O1-C2-C3 3°; C3-C4-C5-S6 -62°; C4-C5-S6-C7 -63°; C5-S6-C7-C8 -178°; C17-C18-O19-H33 65°, 2.55
- 3: H22-O1-C2-C3 -177°; C3-C4-C5-S6 83°; C4-C5-S6-C7 62°; C5-S6-C7-C8 169°; C17-C18-O19-H33 74°, 2.67
- 4: H22-O1-C2-C3 177°; C3-C4-C5-S6 -71°; C4-C5-S6-C7 -67°; C5-S6-C7-C8 -179°; C17-C18-O19-H33 67°, 3.01
- 5: H22-O1-C2-C3 3°; C3-C4-C5-S6 -90°; C4-C5-S6-C7 -103°; C5-S6-C7-C8 -28°; C17-C18-O19-H33 42°; hydrogen bond O19-H···N20 1.92 Å, 3.30

## Oc1cc(CS[C@H]2c3ncc4ccccc4c3[C@@H]2O)ns1

- 1: H22-O1-C2-C3 -2°; C3-C4-C5-S6 75°; C4-C5-S6-C7 77°; C5-S6-C7-C8 -174°; C17-C18-O19-H33 -175°; hydrogen bond O19-H···N20 2.09 Å, 0.00
- 2: H22-O1-C2-C3 2°; C3-C4-C5-S6 -73°; C4-C5-S6-C7 -56°; C5-S6-C7-C8 -158°; C17-C18-O19-H33 -160°; hydrogen bond O19-H···N20 2.08 Å, 0.09
- 3: H22-O1-C2-C3 -178°; C3-C4-C5-S6 -59°; C4-C5-S6-C7 -66°; C5-S6-C7-C8 -31°; C17-C18-O19-H33 175°, 2.57
- 4: H22-O1-C2-C3 1°; C3-C4-C5-S6 -94°; C4-C5-S6-C7 56°; C5-S6-C7-C8 67°; C17-C18-O19-H33 -180°, 3.50
- 5: H22-O1-C2-C3 2°; C3-C4-C5-S6 -73°; C4-C5-S6-C7 -70°; C5-S6-C7-C8 179°; C17-C18-O19-H33 -53°, 3.81